Electron affinities of radicals (computed, gas phase, 298.15 K, from a machine-learned potential, ±3 kJ/mol)

| radical | anion | electron affinity (kJ/mol) |
| --- | --- | --- |
| CN(C)c1cccc(C(=O)O[CH]C=O)c1 | CN(C)c1cccc(C(=O)O[CH-]C=O)c1 | 194.1 |